Deprotonation enthalpies, calculated (isolated molecules, 298.15 K, machine-learned potential, ±0.6 kcal/mol):

COCCC(N)(C#N)c1cccs1:

{"ion_formed": "COCCC([NH-])(C#N)c1cccs1", "atom": "N", "deprotonation_enthalpy_kcal_per_mol": 366.9}

COc1ccc(C(C)(N)C#N)cc1:

{"ion_formed": "COc1ccc(C(C)([NH-])C#N)cc1", "atom": "N", "deprotonation_enthalpy_kcal_per_mol": 373.6}